Calculated conformers (gas phase, atoms numbered as in the SMILES, hydrogens last, machine-learned potential, ±0.4 kJ/mol)

C=C[C@@H](C=O)C[C@H](C=C)C(N)=O:

conformer,shape,energy above the lowest (kJ/mol)
1,C1-C2-C3-C4 130°; C2-C3-C4-O5 10°; C2-C3-C6-C7 67°; C3-C6-C7-C8 -171°; C6-C7-C8-C9 118°,0.0
2,C1-C2-C3-C4 106°; C2-C3-C4-O5 114°; C2-C3-C6-C7 176°; C3-C6-C7-C8 -57°; C6-C7-C8-C9 119°,1.2
3,C1-C2-C3-C4 -32°; C2-C3-C4-O5 124°; C2-C3-C6-C7 57°; C3-C6-C7-C8 -179°; C6-C7-C8-C9 -5°,2.1
4,C1-C2-C3-C4 118°; C2-C3-C4-O5 -131°; C2-C3-C6-C7 -180°; C3-C6-C7-C8 -165°; C6-C7-C8-C9 119°,2.9
5,C1-C2-C3-C4 105°; C2-C3-C4-O5 126°; C2-C3-C6-C7 59°; C3-C6-C7-C8 48°; C6-C7-C8-C9 114°,3.3

C=C[C@@H](C=O)C[C@H](C=C)C1CC1:

conformer,shape,energy above the lowest (kJ/mol)
1,C1-C2-C3-C4 102°; C2-C3-C4-O5 122°; C2-C3-C6-C7 67°; C3-C6-C7-C8 -175°; C6-C7-C8-C9 118°,0.0
2,C1-C2-C3-C4 -118°; C2-C3-C4-O5 121°; C2-C3-C6-C7 169°; C3-C6-C7-C8 -63°; C6-C7-C8-C9 118°,0.7
3,C1-C2-C3-C4 -24°; C2-C3-C4-O5 97°; C2-C3-C6-C7 157°; C3-C6-C7-C8 180°; C6-C7-C8-C9 115°,5.4
4,C1-C2-C3-C4 118°; C2-C3-C4-O5 -127°; C2-C3-C6-C7 -179°; C3-C6-C7-C8 -58°; C6-C7-C8-C9 -116°,5.6
5,C1-C2-C3-C4 117°; C2-C3-C4-O5 -125°; C2-C3-C6-C7 176°; C3-C6-C7-C8 -64°; C6-C7-C8-C9 116°,6.3